Conformers, computed (isolated molecules, atoms numbered as in the SMILES, hydrogens last, ±0.4 kJ/mol):

CCCN(CCC)[C@]1(/C=N/O)CN[C@H](N)C1:

| conformer | shape | ΔE (kJ/mol) |
| --- | --- | --- |
| 1 | C1-C2-C3-N4 178°; C2-C3-N4-C5 -120°; C3-N4-C5-C6 77°; N4-C5-C6-C7 63°; C3-N4-C8-C9 70° | 0.00 |
| 2 | C1-C2-C3-N4 -63°; C2-C3-N4-C5 -71°; C3-N4-C5-C6 112°; N4-C5-C6-C7 180°; C3-N4-C8-C9 63° | 3.61 |
| 3 | C1-C2-C3-N4 179°; C2-C3-N4-C5 69°; C3-N4-C5-C6 -113°; N4-C5-C6-C7 178°; C3-N4-C8-C9 -64° | 5.92 |
| 4 | C1-C2-C3-N4 -178°; C2-C3-N4-C5 -48°; C3-N4-C5-C6 -62°; N4-C5-C6-C7 -175°; C3-N4-C8-C9 -65° | 8.12 |
| 5 | C1-C2-C3-N4 -180°; C2-C3-N4-C5 78°; C3-N4-C5-C6 -133°; N4-C5-C6-C7 66°; C3-N4-C8-C9 68° | 10.68 |

CCCN(CCC)[C@]1(/C=N/O)CN[C@@H](N)C1:

| conformer | shape | ΔE (kJ/mol) |
| --- | --- | --- |
| 1 | C1-C2-C3-N4 178°; C2-C3-N4-C5 68°; C3-N4-C5-C6 -111°; N4-C5-C6-C7 179°; C3-N4-C8-C9 -62° | 0.00 |
| 2 | C1-C2-C3-N4 180°; C2-C3-N4-C5 71°; C3-N4-C5-C6 -115°; N4-C5-C6-C7 179°; C3-N4-C8-C9 -65° | 3.70 |
| 3 | C1-C2-C3-N4 -55°; C2-C3-N4-C5 -62°; C3-N4-C5-C6 -67°; N4-C5-C6-C7 175°; C3-N4-C8-C9 -74° | 4.89 |
| 4 | C1-C2-C3-N4 179°; C2-C3-N4-C5 -77°; C3-N4-C5-C6 134°; N4-C5-C6-C7 -66°; C3-N4-C8-C9 -70° | 7.54 |
| 5 | C1-C2-C3-N4 -55°; C2-C3-N4-C5 136°; C3-N4-C5-C6 -81°; N4-C5-C6-C7 -68°; C3-N4-C8-C9 -70° | 7.81 |

CCCN(CCC)[C@]1(/C=N\O)CN[C@H](N)C1:

| conformer | shape | ΔE (kJ/mol) |
| --- | --- | --- |
| 1 | C1-C2-C3-N4 -174°; C2-C3-N4-C5 109°; C3-N4-C5-C6 -70°; N4-C5-C6-C7 -64°; C3-N4-C8-C9 -58° | 0.00 |
| 2 | C1-C2-C3-N4 177°; C2-C3-N4-C5 68°; C3-N4-C5-C6 -112°; N4-C5-C6-C7 178°; C3-N4-C8-C9 -71° | 9.40 |
| 3 | C1-C2-C3-N4 -60°; C2-C3-N4-C5 -71°; C3-N4-C5-C6 100°; N4-C5-C6-C7 63°; C3-N4-C8-C9 -60° | 9.41 |
| 4 | C1-C2-C3-N4 58°; C2-C3-N4-C5 -136°; C3-N4-C5-C6 83°; N4-C5-C6-C7 68°; C3-N4-C8-C9 63°; hydrogen bond O11-H···N13 1.72 Å | 9.64 |

CCCN(CCC)[C@]1(/C=N\O)CN[C@@H](N)C1:

| conformer | shape | ΔE (kJ/mol) |
| --- | --- | --- |
| 1 | C1-C2-C3-N4 -176°; C2-C3-N4-C5 58°; C3-N4-C5-C6 60°; N4-C5-C6-C7 56°; C3-N4-C8-C9 68° | 0.00 |
| 2 | C1-C2-C3-N4 -174°; C2-C3-N4-C5 59°; C3-N4-C5-C6 58°; N4-C5-C6-C7 170°; C3-N4-C8-C9 69° | 1.27 |
| 3 | C1-C2-C3-N4 179°; C2-C3-N4-C5 76°; C3-N4-C5-C6 74°; N4-C5-C6-C7 -171°; C3-N4-C8-C9 67°; hydrogen bond O11-H···N4 1.79 Å | 1.83 |
| 4 | C1-C2-C3-N4 68°; C2-C3-N4-C5 79°; C3-N4-C5-C6 -127°; N4-C5-C6-C7 68°; C3-N4-C8-C9 70°; hydrogen bond O11-H···N13 1.78 Å | 3.93 |
| 5 | C1-C2-C3-N4 64°; C2-C3-N4-C5 71°; C3-N4-C5-C6 -111°; N4-C5-C6-C7 179°; C3-N4-C8-C9 67°; hydrogen bond N13-H···O11 2.30 Å | 5.59 |

CCCN(c1c[nH]nn1)[C@H]1CC[C@H]2CCC[C@@H](CN)CC[C@H]2C1:

| conformer | shape | ΔE (kJ/mol) |
| --- | --- | --- |
| 1 | C1-C2-C3-N4 178°; C2-C3-N4-C5 -94°; C3-N4-C5-C6 -159°; C3-N4-C10-C11 -60°; C16-C17-C18-N19 -61° | 0.00 |
| 2 | C1-C2-C3-N4 -59°; C2-C3-N4-C5 -64°; C3-N4-C5-C6 143°; C3-N4-C10-C11 64°; C16-C17-C18-N19 -58° | 1.46 |
| 3 | C1-C2-C3-N4 67°; C2-C3-N4-C5 82°; C3-N4-C5-C6 -10°; C3-N4-C10-C11 -59°; C16-C17-C18-N19 -170° | 5.98 |
| 4 | C1-C2-C3-N4 -65°; C2-C3-N4-C5 -87°; C3-N4-C5-C6 12°; C3-N4-C10-C11 90°; C16-C17-C18-N19 -59° | 6.32 |
| 5 | C1-C2-C3-N4 66°; C2-C3-N4-C5 -91°; C3-N4-C5-C6 -14°; C3-N4-C10-C11 -88°; C16-C17-C18-N19 -169° | 11.63 |

CCCN(c1c[nH]nn1)[C@H]1CC[C@H]2CCC[C@@H](CN)CC[C@@H]2C1:

| conformer | shape | ΔE (kJ/mol) |
| --- | --- | --- |
| 1 | C1-C2-C3-N4 -178°; C2-C3-N4-C5 77°; C3-N4-C5-C6 13°; C3-N4-C10-C11 98°; C16-C17-C18-N19 -173° | 0.00 |
| 2 | C1-C2-C3-N4 -178°; C2-C3-N4-C5 96°; C3-N4-C5-C6 157°; C3-N4-C10-C11 -65°; C16-C17-C18-N19 -62° | 2.56 |
| 3 | C1-C2-C3-N4 -177°; C2-C3-N4-C5 87°; C3-N4-C5-C6 -13°; C3-N4-C10-C11 -60°; C16-C17-C18-N19 -170° | 4.33 |
| 4 | C1-C2-C3-N4 176°; C2-C3-N4-C5 -79°; C3-N4-C5-C6 168°; C3-N4-C10-C11 -86°; C16-C17-C18-N19 60° | 15.48 |
| 5 | C1-C2-C3-N4 -61°; C2-C3-N4-C5 99°; C3-N4-C5-C6 -171°; C3-N4-C10-C11 -39°; C16-C17-C18-N19 -168° | 16.79 |